# Molecules in contact (calculated, isolated molecules, best geometry found, against the relaxed molecules far apart, ±0.004 eV)

pair: energy gained on contact (eV); closest contact
FCCC(Br)Br with Cl: 0.167; F···H 2.00 Å
CC#C[C@@H](C)Cl with Fc1ccccc1: 0.197; H···C 2.94 Å
C=CC[P@@H]C=O with Clc1ccccc1: 0.136; O···H 2.71 Å
Cl[C@@H]1CSCS1 with S: 0.163; H···H 2.49 Å
CSC(C)=S with NC=O: 0.291; H···O 2.26 Å
CS with FC(F)F: 0.141; H···F 2.79 Å